## Calculated geometry (gas phase, Å, at the energy minimum)

51
C15H29N3O2S2
C 1.4206 0.5539 -0.8007
H -3.0536 -1.3414 2.2529
C 2.5799 -0.3978 -0.4148
C 0.5390 -0.4967 1.2699
H 2.8084 2.2840 -3.4517
H -3.6932 0.2139 -0.2849
H -2.9988 -2.7625 0.1949
H -0.1953 0.2297 2.9947
N 3.0146 -2.7715 -0.1911
S -1.1790 1.1599 0.1913
N -0.5063 -0.4112 2.2734
H -6.5188 -2.1725 1.6038
C -3.9774 -0.2198 0.6779
H -2.1754 0.8241 2.3717
H 3.0268 -3.7139 -0.5348
S 3.6640 4.0778 -1.3530
H 0.2379 3.1097 -0.9854
H 1.0191 1.5802 1.0770
C -2.2190 -2.0330 0.4117
C 1.9034 -0.7415 1.8743
H 3.6986 1.9464 -0.2714
H 2.0399 -0.1157 2.7583
H -4.9411 -1.8898 -0.2842
H -0.0118 2.1668 -2.4568
H 1.0619 3.5726 -2.4723
N -5.6403 -1.6904 1.7356
C -2.7584 -0.9125 1.2895
H 0.2844 -1.3068 0.5830
H 0.7983 0.0062 -1.5119
H -1.8497 -1.6453 -0.5388
C 0.5793 0.7937 0.4581
C 2.9011 2.5933 -0.6338
H -4.2844 0.6010 1.3317
O 1.6836 -2.0878 -1.8920
C -1.7111 0.1403 1.6613
H 3.5227 0.8683 -2.6902
H -4.9853 -2.3829 2.0744
H 3.4909 -0.0804 -0.9219
C 0.7280 2.7224 -1.8792
H 2.0212 -1.7876 2.1646
C 2.5864 1.4074 -2.8448
H -1.4107 -2.5626 0.9145
O 2.9382 -0.3585 0.9625
H -5.9936 -0.5299 0.0573
H 3.6393 -2.4899 0.5414
H 1.9200 0.7577 -3.4126
C 2.3563 -1.8325 -0.9125
C 1.9177 1.8288 -1.5339
C -5.1789 -1.1276 0.4658
H 4.5210 3.4494 -2.1638
H 2.3800 2.9746 0.2447
SMILES: C[C@H](CCN)[C@H]1N[C@@H]2CO[C@@H](C(N)=O)[C@H](C(C)(C)CS)[C@H]2S1

43
C12H21BN4O4S
C -4.8690 1.9119 0.5017
H -2.1157 -1.0921 0.5890
H 2.7543 -2.5783 -2.4847
C 1.5142 -3.0594 -0.1573
S -3.2221 3.1185 2.3678
O 1.3243 0.2662 -2.3357
C 3.6611 -1.9727 -2.4138
C 1.5233 -1.6862 -0.1457
H -2.6824 0.8258 2.8532
H 4.6709 -0.7072 -1.0403
H 3.9653 0.4644 0.9107
C -0.3831 -0.1104 0.3276
H -4.2906 -0.0791 1.0765
H 3.1794 1.9456 -0.3896
H -5.8869 1.6069 0.2505
H 1.0933 1.0782 -2.7942
O 3.6695 -0.9736 -3.4170
O 0.2838 0.9054 0.2631
O 2.6605 1.7909 -1.1780
C 2.6279 -0.6918 -0.3575
H -4.5673 2.6714 -0.2218
C -2.3334 1.5685 2.1320
N -1.7018 -0.1738 0.5321
B 2.1490 0.5341 -1.2674
H -5.2009 1.7962 2.6365
H 2.3158 -3.7426 -0.3669
H 4.1423 -2.2240 -0.3407
H 4.5081 -2.6230 -2.6299
N -0.5146 -2.5118 0.3381
H -1.2838 1.7802 2.3298
N 0.2279 -1.3839 0.1752
H -5.5177 3.3876 1.9472
H 3.4117 -1.0314 1.6420
H -3.9985 0.2890 -0.6193
C 3.0984 -0.1909 1.0218
C -3.9474 0.7022 0.3890
H 2.3129 0.3549 1.5407
H -2.1193 1.7827 0.0184
C -4.8596 2.5217 1.8951
H 2.7967 -0.5713 -3.4236
C -2.4969 1.0314 0.7136
N 0.2640 -3.5195 0.1394
C 3.8362 -1.4108 -1.0076
SMILES: C[C@](CCO)(B(O)O)c1cnnn1C(=O)N[C@H]1CCCSC1

55
C18H34O2Si
H 4.3986 0.5402 -0.5999
C 4.2261 0.8329 0.4362
H -1.4291 -1.6277 -3.5343
C 0.9446 0.1726 -0.1614
H 3.7156 3.5110 -1.3676
H -4.1435 -3.3720 -1.1770
C -2.1268 0.2281 -2.5835
H 1.6110 1.7042 -1.4211
C -2.0636 -2.8465 -1.2783
H 1.3654 -1.9068 3.1775
H -3.1572 -0.1092 -2.6871
H -2.6970 1.2721 -0.7380
H 2.6925 4.4729 -0.2994
C -3.5423 -2.4821 -1.3651
O 1.6409 -0.6958 -0.6682
H 0.2033 1.2304 2.2203
H -3.0362 -0.1334 1.1562
C -3.9091 -1.3651 -0.3654
C -1.8544 0.7252 -1.1639
H -1.9645 1.0071 -3.3281
H -2.4674 -1.7897 1.1576
C 1.3414 1.6034 -0.3664
H -4.7181 -1.6927 0.2883
C -1.4899 -0.5239 -0.3101
H -4.2887 -0.4908 -0.8955
H 0.0266 -2.3773 0.8807
H -1.0161 1.4190 -1.2020
H -0.1209 -2.0000 -1.1785
H 5.1667 1.2057 0.8464
H 2.3707 1.6889 2.9453
C 3.4710 3.7086 -0.3230
H -3.7774 -2.1681 -2.3829
H -0.1604 -0.5569 -2.9542
C -2.7239 -0.9527 0.5075
H 0.5528 2.3172 -0.1378
H 2.3764 -1.9643 0.5795
C -0.6611 0.9067 1.6418
H 1.7872 -0.4351 2.3194
H 4.3590 4.1250 0.1549
C 0.0661 -1.4815 1.5004
H -1.4121 0.5613 2.3491
Si 2.9207 2.1517 0.5496
C -1.1298 -1.6374 -1.3587
H 3.9491 -0.0656 0.9896
H -0.7020 -1.5935 2.2654
H 1.7251 3.2527 2.4357
O 2.4158 -2.2329 1.5046
C -1.1582 -0.9418 -2.7305
C -0.2872 -0.2230 0.6732
C 2.5718 2.5715 2.3379
H -1.8780 -3.3752 -0.3395
H -1.0649 1.7775 1.1275
H 3.4456 3.0675 2.7654
C 1.4395 -1.4681 2.1840
H -1.8037 -3.5446 -2.0766
SMILES: C[C@](CCO)(C(=O)C[Si](C)(C)C)[C@]12CCCC[C@H]1CCC2

55
C18H34O2Si
H 1.0735 2.8974 1.0424
H -0.7799 -2.2361 -4.4130
C 3.0527 1.8418 2.0022
H 2.1313 -0.6532 -0.4324
C 0.9335 2.0086 0.4142
C -1.2966 -1.2781 -4.3351
H -2.4992 -3.3153 -2.0118
H -0.9800 -1.1536 2.4983
H 1.5329 -2.2242 0.0599
H -3.1516 0.8885 -1.5325
H -0.6346 1.5095 -1.0113
C 0.4705 -0.5912 0.9980
O -1.8405 -0.6700 0.3642
H 3.9219 1.6209 2.6239
C -0.6847 -0.7149 -0.0223
C 2.2104 1.9168 -0.4018
C 1.7420 -1.2153 0.4092
H -1.6662 3.2229 1.2245
C -1.3892 2.2143 0.9194
H -2.2052 1.4723 -2.9071
H -3.5225 -2.1684 -1.1393
H 1.5252 1.3520 3.4445
H 0.0548 -1.9682 -1.5418
C 0.0350 -1.4324 2.2252
H 2.5268 -1.2874 1.1598
C -3.0516 -2.3777 -2.0991
H -0.4142 3.2274 -0.7758
H 2.2611 -0.0226 2.6792
H 0.6725 -1.2003 3.0803
H 4.2637 2.2193 0.2582
H 2.3631 2.8786 -0.8961
H 2.1341 1.1781 -1.2010
H -3.8375 -2.5233 -2.8422
O -0.6154 -3.3742 0.8589
C 3.4039 1.6072 0.5313
C -2.8279 0.6521 -2.5459
C 1.8742 0.9750 2.4812
H -0.3344 -3.4238 2.9144
Si -1.9205 -0.9787 -2.5960
H -1.2663 0.7588 2.5576
C -0.3946 -0.9709 -1.4839
H -0.3566 2.2290 2.8312
H 3.7167 0.5705 0.4109
H -0.6014 -0.4974 -4.6481
C 0.0755 -2.9399 2.0233
C -0.4015 2.2649 -0.2633
H 1.0964 -3.2973 1.9035
H 0.3769 -0.2892 -1.8508
H 2.8326 2.8996 2.1599
H -2.1236 -1.2894 -5.0472
H -3.7136 0.6060 -3.1826
H -2.3033 1.6890 0.6565
C -0.6377 1.4979 2.0716
H -1.5082 -3.0203 0.8947
C 0.6775 0.9149 1.4818
SMILES: C[C@](CCO)(C(=O)C[Si](C)(C)C)[C@@]12CCCC[C@H]1CCC2